Calculated enthalpies of homolysis (gas phase, 298.15 K, some bonds left out, ±0.02 eV)

**NC(C(=O)O)C1CC1**

bond: radicals formed, enthalpy of homolysis (eV)
C-N: [NH2] + O=C(O)[CH]C1CC1, 3.320
C-C: N[CH]C1CC1 + O=[C]O, 3.671
C-O: NC([C]=O)C1CC1 + [OH], 4.726
C-C: N[CH]C(=O)O + [CH]1CC1, 3.428
N-H: [NH]C(C(=O)O)C1CC1 + [H], 4.417
C-H: N[C](C(=O)O)C1CC1 + [H], 3.377
C-H: NC([C]1CC1)C(=O)O + [H], 4.623
C-H: NC(C(=O)O)C1[CH]C1 + [H], 4.732

**FC(F)C1CCOC1**

C-F: [F] + F[CH]C1CCOC1, 5.277
C-C: F[CH]F + [CH]1CCOC1, 4.078
C-H: F[C](F)C1CCOC1 + [H], 4.420
C-H: FC(F)[C]1CCOC1 + [H], 4.314
C-H: FC(F)C1[CH]COC1 + [H], 4.279
C-H: FC(F)C1C[CH]OC1 + [H], 4.080
C-H: FC(F)C1[CH]OCC1 + [H], 4.080

**CSCOC(=O)C(O)CO**

C-S: [CH3] + O=C(OC[S])C(O)CO, 3.205
C-S: C[S] + [CH2]OC(=O)C(O)CO, 3.161
C-O: [CH2]SC + [O]C(=O)C(O)CO, 3.667
C-O: CSC[O] + O=[C]C(O)CO, 4.320
C-C: CSCO[C]=O + O[CH]CO, 3.910
C-O: CSCOC(=O)[CH]CO + [OH], 4.013
C-C: CSCOC(=O)[CH]O + [CH2]O, 3.246
C-O: [CH2]C(O)C(=O)OCSC + [OH], 4.241
C-H: [CH2]SCOC(=O)C(O)CO + [H], 4.210
C-H: CS[CH]OC(=O)C(O)CO + [H], 4.160
C-H: CSCOC(=O)[C](O)CO + [H], 3.732
O-H: CSCOC(=O)C([O])CO + [H], 4.844
C-H: CSCOC(=O)C(O)[CH]O + [H], 4.156
O-H: CSCOC(=O)C(O)C[O] + [H], 4.685